Geometry and vibrations (calculated, gas phase, Å, at the energy minimum)

**C[P@@](C/N=C\c1cnccn1)N(B(O)O)C(=O)C#Cc1nn[nH]n1, C11H12BN8O3P**

36
C[P@@](C/N=C\c1cnccn1)N(B(O)O)C(=O)C#Cc1nn[nH]n1 C11H12BN8O3P
H -2.3527 3.0556 1.6978
H -1.4163 3.4377 -0.5914
C -1.6474 -0.5992 -0.4460
H -0.5264 1.1367 -3.6094
B 0.9807 0.1161 -3.0151
H 2.3765 -3.6213 -1.4433
H 2.0258 -2.1597 0.9078
N 0.2096 -0.6058 -1.9712
N -0.7672 1.8860 2.3167
H -4.0087 -0.5353 4.5800
C -0.8879 2.8328 0.1328
N 2.4935 -0.3051 0.1074
H 2.9167 1.6434 -0.1872
C 0.8982 1.5291 0.6403
O 0.4103 1.0230 -3.8346
C 2.1393 -2.6784 -1.9389
C -2.4245 -0.8650 2.0404
C 1.5164 -1.3109 0.4460
O -1.7136 0.6123 -2.4052
C -2.0811 -0.7164 0.6753
C -1.4060 2.6217 1.4059
H 1.8724 -2.8989 -2.9703
N -3.3428 -0.7359 3.8528
H 0.9152 0.7391 2.6511
N -2.1930 -1.3367 4.1018
H 2.6776 0.3811 -3.8448
N -1.5870 -1.4306 2.9516
H 2.9932 -2.0123 -1.9116
N 0.2700 2.3003 -0.2541
N -3.5481 -0.4157 2.5916
H 0.7237 -0.9912 1.1236
C 2.1820 0.9285 0.1758
C 0.3851 1.3423 1.9251
O 2.3051 -0.1606 -3.1460
P 0.6856 -2.0422 -1.0429
C -1.0741 -0.1648 -1.7117

Frequencies (harmonic, cm-1): 23, 31, 32, 48, 54, 64, 75, 83, 95, 115, 129, 143, 163, 199, 212, 222, 244, 268, 274, 287, 314, 329, 360, 400, 415, 426, 447, 463, 496, 505, 530, 534, 547, 589, 614, 623, 666, 683, 718, 725, 731, 735, 750, 763, 779, 792, 833, 849, 885, 909, 916, 946, 963, 966, 993, 1002, 1006, 1032, 1036, 1041, 1071, 1073, 1122, 1139, 1185, 1194, 1207, 1226, 1259, 1265, 1278, 1303, 1319, 1328, 1330, 1381, 1389, 1429, 1461, 1462, 1479, 1480, 1481, 1500, 1530, 1574, 1617, 1682, 1690, 2298, 3042, 3045, 3097, 3118, 3128, 3178, 3182, 3186, 3198, 3638, 3654, 3863
Zero-point energy: 671 kJ/mol
Entropy at 298.15 K (vibrations below 60 cm^-1 counted as 60): 658.9 J/(mol K)
Rotational constants (GHz): 0.384, 0.182, 0.168

**C[P@@](C/N=N/c1ccccc1)[C@@H]1C[C@H](F)[C@@H](N)[C@@H](S(N)(=O)=O)NO1, C13H21FN5O3PS**

45
C[P@@](C/N=N/c1ccccc1)[C@@H]1C[C@H](F)[C@@H](N)[C@@H](S(N)(=O)=O)NO1 C13H21FN5O3PS
H 1.3862 -4.3555 -0.6611
H 0.7171 -0.1393 2.2761
O -1.1411 3.2731 2.1256
H -1.5103 0.9951 -0.3014
C 2.7320 0.5345 -0.6772
H -5.2954 0.0320 -0.3731
H 2.6120 2.7660 0.9721
C 1.9769 1.8435 -0.7958
C -4.3582 -0.4599 -0.5909
C 1.7379 -0.6072 -0.5534
O 0.6813 -0.2473 0.3479
C 1.2121 -3.3413 -1.0210
N 1.2404 0.3267 1.5398
C -2.3672 -1.5813 0.1843
H 2.7784 -1.8935 2.1289
C 1.6379 2.5516 0.5140
N -0.1158 -2.9191 -0.6181
H 1.2157 -0.7111 -1.5091
H 1.0795 1.7183 -1.4044
H 0.6062 4.2740 0.9809
H -3.9007 -0.8392 1.4744
N -1.5485 1.9236 0.1041
C -1.9355 -1.6952 -1.1379
H -1.1260 2.6512 -0.4634
H -4.5174 -0.1700 -2.7133
C 0.8700 1.7213 1.5601
F 2.7884 2.7566 -1.4837
H 2.4606 -3.5893 1.7525
H 3.4260 0.5629 0.1620
H 3.3144 0.3941 -1.5874
C -2.7003 -1.1774 -2.1803
P 2.5318 -2.2724 -0.2532
C -3.5787 -0.9603 0.4506
C -3.9192 -0.5677 -1.9060
H 1.3261 -3.3021 -2.1065
H -1.7392 -1.9481 0.9811
O -1.4431 0.8128 2.3002
H 1.1375 2.0907 2.5543
H 1.1198 -2.4279 1.7536
S -0.9398 1.9576 1.6057
C 2.1739 -2.5636 1.5216
H -2.3272 -1.2650 -3.1912
H 1.4880 4.3548 -0.4034
N 0.8977 3.7589 0.1603
N -0.6844 -2.2654 -1.5182

Frequencies (harmonic, cm-1): 21, 33, 52, 62, 66, 80, 97, 104, 128, 144, 162, 185, 201, 212, 222, 243, 246, 248, 283, 296, 313, 316, 325, 354, 372, 381, 401, 407, 415, 419, 459, 475, 485, 495, 522, 530, 561, 600, 620, 622, 643, 651, 689, 701, 720, 735, 744, 758, 780, 826, 847, 856, 863, 889, 897, 904, 915, 943, 948, 963, 977, 992, 1009, 1019, 1034, 1041, 1053, 1063, 1096, 1097, 1100, 1119, 1134, 1142, 1153, 1171, 1174, 1181, 1198, 1206, 1233, 1265, 1273, 1281, 1304, 1315, 1321, 1336, 1338, 1343, 1354, 1361, 1374, 1398, 1411, 1433, 1455, 1466, 1480, 1486, 1487, 1504, 1517, 1548, 1589, 1635, 1644, 1654, 2982, 3036, 3040, 3043, 3054, 3064, 3070, 3110, 3119, 3130, 3146, 3186, 3195, 3204, 3212, 3228, 3471, 3482, 3512, 3589, 3604
Zero-point energy: 943 kJ/mol
Entropy at 298.15 K (vibrations below 60 cm^-1 counted as 60): 666.2 J/(mol K)
Rotational constants (GHz): 0.236, 0.217, 0.146